**Calculated bond strengths of C#Cn1cnc(NO)c1 (gas phase, 298.15 K, machine-learned potential, ±0.5 kcal/mol)**

bond	radicals formed	bond dissociation enthalpy (kcal/mol)
C-H	[C]#Cn1cnc(NO)c1 + hydrogen atom, [H]	124.1
C-H	C#Cn1[c]nc(NO)c1 + hydrogen atom, [H]	118.5
C-H	C#Cn1[c]c(NO)nc1 + hydrogen atom, [H]	114.9
C-N	[C]#C + ONC1=C[N]C=N1	97.7
C-N	C#Cn1c[c]nc1 + [NH]O	89.9
N-H	C#Cn1cnc([N]O)c1 + hydrogen atom, [H]	74.7
O-H	C#Cn1cnc(N[O])c1 + hydrogen atom, [H]	72.4
N-O	C#Cn1cnc([NH])c1 + hydroxyl radical, [OH]	46.9